**Conformers (computed, gas phase, atoms numbered as in the SMILES, hydrogens last, machine-learned potential, ±0.004 eV)**

O=C/C=C/OC[SiH3]:

conformer	shape	ΔE (eV)
1	O1-C2-C3-C4 -180°; C3-C4-O5-C6 0°; C4-O5-C6-Si7 180°	0.000
2	O1-C2-C3-C4 -180°; C3-C4-O5-C6 0°; C4-O5-C6-Si7 -84°	0.053
3	O1-C2-C3-C4 0°; C3-C4-O5-C6 0°; C4-O5-C6-Si7 -180°	0.080
4	O1-C2-C3-C4 -180°; C3-C4-O5-C6 178°; C4-O5-C6-Si7 178°	0.099
5	O1-C2-C3-C4 1°; C3-C4-O5-C6 0°; C4-O5-C6-Si7 -84°	0.133

O=C/C=C/OCc1cccs1:

conformer	shape	ΔE (eV)
1	O1-C2-C3-C4 179°; C3-C4-O5-C6 0°; C4-O5-C6-C7 180°; O5-C6-C7-C8 107°	0.000
2	O1-C2-C3-C4 179°; C3-C4-O5-C6 0°; C4-O5-C6-C7 -74°; O5-C6-C7-C8 131°	0.003
3	O1-C2-C3-C4 179°; C3-C4-O5-C6 1°; C4-O5-C6-C7 -74°; O5-C6-C7-C8 -40°	0.033
4	O1-C2-C3-C4 180°; C3-C4-O5-C6 179°; C4-O5-C6-C7 -64°; O5-C6-C7-C8 116°	0.051
5	O1-C2-C3-C4 0°; C3-C4-O5-C6 2°; C4-O5-C6-C7 -74°; O5-C6-C7-C8 -36°	0.106

O=C/C=C\OCc1cccs1:

conformer	shape	ΔE (eV)
1	O1-C2-C3-C4 179°; C3-C4-O5-C6 175°; C4-O5-C6-C7 -66°; O5-C6-C7-C8 117°	0.000
2	O1-C2-C3-C4 -180°; C3-C4-O5-C6 -178°; C4-O5-C6-C7 65°; O5-C6-C7-C8 -115°	0.000
3	O1-C2-C3-C4 -180°; C3-C4-O5-C6 -172°; C4-O5-C6-C7 66°; O5-C6-C7-C8 -116°	0.000

O=CCO/C=C/B(O)O:

conformer	shape	ΔE (eV)
1	O1-C2-C3-O4 164°; C2-C3-O4-C5 -70°; C3-O4-C5-C6 -1°; C5-C6-B7-O8 -180°; C6-B7-O8-H15 0°	0.000
2	O1-C2-C3-O4 180°; C2-C3-O4-C5 179°; C3-O4-C5-C6 0°; C5-C6-B7-O8 -1°; C6-B7-O8-H15 180°	0.011
3	O1-C2-C3-O4 179°; C2-C3-O4-C5 180°; C3-O4-C5-C6 0°; C5-C6-B7-O8 0°; C6-B7-O8-H15 0°	0.064